## Conformers (computed, gas phase, atoms numbered as in the SMILES, hydrogens last, ±0.1 kcal/mol)

### CC(=O)OCCC(F)(F)F

conformer	shape	energy above the lowest (kcal/mol)
1	C1-C2-O4-C5 178°; C2-O4-C5-C6 -77°; O4-C5-C6-C7 -65°; C5-C6-C7-F8 68°	0.00
2	C1-C2-O4-C5 179°; C2-O4-C5-C6 81°; O4-C5-C6-C7 175°; C5-C6-C7-F8 61°	0.13
3	C1-C2-O4-C5 -180°; C2-O4-C5-C6 -180°; O4-C5-C6-C7 -180°; C5-C6-C7-F8 -180°	0.36
4	C1-C2-O4-C5 178°; C2-O4-C5-C6 -178°; O4-C5-C6-C7 73°; C5-C6-C7-F8 175°	0.66
5	C1-C2-O4-C5 0°; C2-O4-C5-C6 180°; O4-C5-C6-C7 -180°; C5-C6-C7-F8 -60°	7.39

### CC(=O)OCC[Si](C)(C)C

conformer	shape	energy above the lowest (kcal/mol)
1	C1-C2-O4-C5 178°; C2-O4-C5-C6 -81°; O4-C5-C6-Si7 -178°; C5-C6-Si7-C8 58°	0.00
2	C1-C2-O4-C5 -180°; C2-O4-C5-C6 180°; O4-C5-C6-Si7 180°; C5-C6-Si7-C8 60°	0.21
3	C1-C2-O4-C5 179°; C2-O4-C5-C6 -79°; O4-C5-C6-Si7 -54°; C5-C6-Si7-C8 -51°	0.23
4	C1-C2-O4-C5 -180°; C2-O4-C5-C6 177°; O4-C5-C6-Si7 -55°; C5-C6-Si7-C8 -158°	0.37
5	C1-C2-O4-C5 0°; C2-O4-C5-C6 180°; O4-C5-C6-Si7 179°; C5-C6-Si7-C8 180°	7.29

### COC(=O)CCOC(C)=O

conformer	shape	energy above the lowest (kcal/mol)
1	C1-O2-C3-O4 -7°; O2-C3-C5-C6 -82°; C3-C5-C6-O7 -64°; C5-C6-O7-C8 92°; C6-O7-C8-C9 -175°	0.00
2	C1-O2-C3-O4 1°; O2-C3-C5-C6 -151°; C3-C5-C6-O7 67°; C5-C6-O7-C8 81°; C6-O7-C8-C9 -180°	0.15
3	C1-O2-C3-O4 0°; O2-C3-C5-C6 -159°; C3-C5-C6-O7 68°; C5-C6-O7-C8 -176°; C6-O7-C8-C9 177°	0.17
4	C1-O2-C3-O4 0°; O2-C3-C5-C6 -177°; C3-C5-C6-O7 -175°; C5-C6-O7-C8 -80°; C6-O7-C8-C9 -179°	0.23
5	C1-O2-C3-O4 0°; O2-C3-C5-C6 -180°; C3-C5-C6-O7 -180°; C5-C6-O7-C8 -180°; C6-O7-C8-C9 180°	0.75

### CC(=O)OCB(O)O

conformer	shape	energy above the lowest (kcal/mol)
1	C1-C2-O4-C5 180°; C2-O4-C5-B6 -180°; O4-C5-B6-O7 179°; C5-B6-O7-H14 -180°; C5-B6-O8-H15 0°	0.00
2	C1-C2-O4-C5 -175°; C2-O4-C5-B6 -71°; O4-C5-B6-O7 -20°; C5-B6-O7-H14 4°; C5-B6-O8-H15 177°	1.13
3	C1-C2-O4-C5 -178°; C2-O4-C5-B6 50°; O4-C5-B6-O7 -147°; C5-B6-O7-H14 -176°; C5-B6-O8-H15 -178°	3.64

### CC(=O)OCC(C)(C)C

conformer	shape	energy above the lowest (kcal/mol)
1	C1-C2-O4-C5 -180°; C2-O4-C5-C6 179°; O4-C5-C6-C7 61°	0.00
2	C1-C2-O4-C5 179°; C2-O4-C5-C6 -105°; O4-C5-C6-C7 -59°	0.32
3	C1-C2-O4-C5 0°; C2-O4-C5-C6 -180°; O4-C5-C6-C7 180°	6.64
4	C1-C2-O4-C5 3°; C2-O4-C5-C6 124°; O4-C5-C6-C7 -63°	7.67

### CC(=O)OCC(C)C

conformer	shape	energy above the lowest (kcal/mol)
1	C1-C2-O4-C5 180°; C2-O4-C5-C6 -84°; O4-C5-C6-C7 178°	0.00
2	C1-C2-O4-C5 -180°; C2-O4-C5-C6 -179°; O4-C5-C6-C7 62°	0.02
3	C1-C2-O4-C5 -180°; C2-O4-C5-C6 180°; O4-C5-C6-C7 -62°	0.32
4	C1-C2-O4-C5 179°; C2-O4-C5-C6 -106°; O4-C5-C6-C7 -174°	0.46
5	C1-C2-O4-C5 179°; C2-O4-C5-C6 -105°; O4-C5-C6-C7 -61°	0.70